# Bonds broken and formed (computed, gas phase, 298.15 K, bond dissociation enthalpies in kcal/mol, from a machine-learned potential, ±0.5 kcal/mol)

FC1CN(C(F)(F)F)CCO1 + F (hydrogen fluoride) → FC1CN(F)CCO1 + FC(F)F (fluoroform); broken N-C in FC1CN(C(F)(F)F)CCO1 94.6, F-H in F (hydrogen fluoride) 136.3; formed N-F in FC1CN(F)CCO1 69.2, C-H in FC(F)F (fluoroform) 106.6; ΔH 230.9 - 175.8 = 55.1 kcal/mol

FC1CN(C2CC2)CCO1 + CCl (chloromethane) → CC1CC1 (methylcyclopropane) + FC1CN(Cl)CCO1; broken C-N in FC1CN(C2CC2)CCO1 92.1, C-Cl in CCl (chloromethane) 83.6; formed C-C in CC1CC1 (methylcyclopropane) 98.5, N-Cl in FC1CN(Cl)CCO1 57.8; ΔH 175.7 - 156.3 = 19.4 kcal/mol

FC1CN(Cl)CCO1 + S (hydrogen sulfide) → SC1CN(Cl)CCO1 + F (hydrogen fluoride); broken C-F in FC1CN(Cl)CCO1 116.8, S-H in S (hydrogen sulfide) 90.9; formed C-S in SC1CN(Cl)CCO1 71.3, F-H in F (hydrogen fluoride) 136.3; ΔH 207.7 - 207.6 = 0.1 kcal/mol

FN1CCOC(Cc2ccccc2)C1 + OO (hydrogen peroxide) → OCc1ccccc1 (benzyl alcohol) + OC1CN(F)CCO1; broken C-C in FN1CCOC(Cc2ccccc2)C1 76.2, O-O in OO (hydrogen peroxide) 50.1; formed C-O in OCc1ccccc1 (benzyl alcohol) 81.3, C-O in OC1CN(F)CCO1 99.0; ΔH 126.3 - 180.3 = -54.0 kcal/mol